Calculated geometry (gas phase, Å, at the energy minimum)

24
C7H12N2O3
H 1.297 -0.022 2.220
H 0.880 -1.606 0.362
H 2.753 0.440 -2.194
H -0.088 0.902 2.854
H 2.115 -0.098 -3.776
C 0.830 -0.467 -2.129
C -1.889 -0.316 1.641
N -0.545 -0.509 1.401
H -3.681 -1.102 1.316
H -0.746 -1.753 -0.300
C 1.868 0.361 -2.825
O 0.418 -1.519 -2.568
H -2.435 -2.070 0.720
H -0.289 2.105 0.717
C -0.044 -1.064 0.153
C 0.638 1.564 0.935
H -0.693 0.571 -1.071
C 0.255 0.067 -0.825
C 0.364 0.482 1.961
H 1.388 2.266 1.290
H 1.500 1.377 -2.968
O -2.306 0.531 2.411
N -2.749 -1.141 0.940
O 1.157 0.999 -0.266

Structure: CC(=O)[C@H]1CN(C(N)=O)CCO1

20
C6H10FNO2
N 0.342 0.267 -2.026
H -1.456 -0.717 -1.652
C 1.757 0.559 -0.127
C -1.087 -0.808 2.526
H 2.039 1.460 -2.064
H 0.313 -1.592 -0.184
C -1.319 -1.056 1.066
C -0.784 -0.024 -1.155
H 2.330 -0.334 -0.395
H 0.684 2.143 -1.124
H -1.325 0.890 -0.887
H 2.399 1.243 0.421
H -0.152 -1.271 2.839
H -0.977 0.261 2.702
O -2.326 -1.567 0.632
C 1.225 1.227 -1.382
O 0.697 0.206 0.746
F -0.229 0.985 -3.127
H -1.923 -1.205 3.092
C -0.207 -0.666 0.099

Structure: CC(=O)[C@H]1CN(F)CCO1

28
C8H16N2O2
C -0.253 -1.802 -2.034
H -0.455 -0.049 2.866
H 3.224 -0.011 0.002
H -0.583 -1.052 0.562
H -2.051 -0.014 2.082
C 0.313 -0.584 -1.318
H 1.439 -0.102 1.671
H -2.245 2.926 1.821
C -1.246 0.604 2.501
H -1.647 1.155 3.349
H -1.553 0.022 -0.468
C 2.216 0.277 -0.288
H -1.314 3.125 0.323
C 1.405 0.700 0.919
H 1.821 1.605 1.357
H 1.461 -2.329 -3.192
C -0.544 -0.195 -0.125
H -2.520 1.826 0.463
C 0.721 -2.816 -2.558
H 1.270 -3.256 -1.727
N -0.702 1.569 1.554
C -1.755 2.401 1.002
N 0.050 0.989 0.486
H 2.267 1.106 -1.002
O 1.642 -0.858 -0.921
H 0.182 -3.579 -3.110
O -1.451 -1.904 -2.179
H 0.309 0.247 -2.037

Structure: CC(=O)[C@H]1CN(N(C)C)CCO1

21
C6H11NO3
N -1.157 1.452 -0.342
H -1.911 0.062 1.021
C 1.332 -2.417 1.110
H 1.752 0.936 -1.945
H 1.314 -3.247 1.808
C 0.130 1.869 -0.880
H -0.038 2.670 -1.599
H 0.783 2.239 -0.081
H 1.942 -1.601 1.498
O 0.955 -0.393 -0.652
C -0.069 -1.934 0.883
O -1.032 -2.409 1.442
H -2.527 2.712 0.027
C -0.283 -0.784 -0.092
H 1.781 -2.713 0.163
O -1.656 2.575 0.405
H -0.315 0.723 1.452
C -0.951 0.382 0.625
H 0.137 0.346 -2.396
H -0.954 -1.143 -0.883
C 0.768 0.677 -1.564

Structure: CC(=O)[C@H]1CN(O)CCO1

30
C12H15NO2
O -0.968 1.403 3.348
C 1.103 -1.113 -0.648
H -3.485 1.863 1.618
H 0.109 2.695 -1.212
O -1.501 2.137 -0.051
C -1.478 1.809 2.327
H 3.331 -3.139 0.921
C 1.991 -1.589 0.327
C 2.454 -3.555 -0.996
H 0.253 0.615 -2.462
H -1.237 0.003 -1.712
H -2.772 3.436 1.860
C -0.266 0.243 0.811
N 0.465 0.133 -0.448
H 0.230 -1.551 -2.571
H 1.420 -3.660 -2.870
C -0.773 2.048 -1.265
C -2.839 2.435 2.284
H 0.360 -0.052 1.645
C -0.703 1.682 1.023
H -1.157 -0.404 0.802
C 1.587 -3.085 -1.969
H 0.194 2.310 1.109
C -0.343 0.625 -1.550
C 0.910 -1.879 -1.800
H 2.972 -4.494 -1.128
C 2.650 -2.795 0.156
H 2.182 -0.998 1.211
H -3.251 2.467 3.287
H -1.435 2.410 -2.049

Structure: CC(=O)[C@H]1CN(c2ccccc2)CCO1

24
C7H12N2O3
C 0.588 1.062 2.103
C 0.954 1.620 -0.240
H 0.216 2.331 -0.625
O 0.403 -0.076 -1.878
N 0.348 0.788 0.783
C -0.157 0.233 3.123
H 0.167 0.560 4.104
C -0.115 -0.918 -0.866
N -1.379 -1.728 -2.768
H 0.056 -0.828 3.006
C -0.681 -0.102 0.289
H -1.023 -0.781 1.062
H -2.090 -2.291 -3.197
C -1.198 -1.818 -1.437
H 0.683 -1.565 -0.481
H 1.799 1.346 -2.204
H -1.234 0.372 3.033
O -1.828 -2.555 -0.700
H -0.838 -1.074 -3.301
C 1.450 0.744 -1.369
O 1.379 1.927 2.440
H 2.268 0.107 -1.016
H -1.540 0.473 -0.076
H 1.771 2.174 0.216

Structure: CC(=O)N1CCO[C@H](C(N)=O)C1